Computed reaction energies (gas phase, 298.15 K, ±0.02 to 0.05 eV)

reaction	reaction enthalpy (eV)
CC(=N)[Si](C)(C)C + ClCl ⇌ CC(=N)[Si](C)(C)CCl + Cl	-1.119
CS(=O)(=O)CC(=O)Nc1cccc([N+](=O)[O-])c1 + O ⇌ CS(=O)(=O)CC(=O)O + Nc1cccc([N+](=O)[O-])c1	0.211
COC(=O)CN(C)C(=O)CCc1ccccc1 + O[N+](=O)[O-] ⇌ COC(=O)CN(C)C(=O)CCc1cccc([N+](=O)[O-])c1 + O	-1.347
CSC12CCCOC1CC(Cl)CCC2 + ClCl ⇌ CSC12CCCC(Cl)CC1OCCC2Cl + Cl	-1.262
O=CC(CCc1cn[nH]c1)n1cnc(S(=O)(=O)c2cccnc2)n1 + C ⇌ CCCc1cn[nH]c1 + O=CCn1cnc(S(=O)(=O)c2cccnc2)n1	0.514
O=[N+]([O-])C1CCCC(Br)C1 + 3 [H][H] ⇌ NC1CCCC(Br)C1 + 2 O	-4.486
C=CC(=O)OCC1CCC1 + Br ⇌ O=C(CCBr)OCC1CCC1	-0.710
OCc1cccc(CCCc2ccccc2)c1 + C ⇌ CCCc1cccc(CO)c1 + Cc1ccccc1	0.215
CC(=O)NC(N)C(=O)OCCl + O ⇌ CC(=O)O + NC(N)C(=O)OCCl	0.172
Nc1cnc(O)[nH]1 + O[N+](=O)[O-] ⇌ Nc1[nH]c(O)nc1[N+](=O)[O-] + O	-1.447
NCCC(=O)Nc1cccc(O)c1 + ClCl ⇌ NC(Cl)CC(=O)Nc1cccc(O)c1 + Cl	-1.454